Computed tautomers (isolated molecules, 298.15 K, ±2 kJ/mol)

| tautomer A | tautomer B | ΔH (A to B) (kJ/mol) | ΔG (A to B) (kJ/mol) |
| --- | --- | --- | --- |
| NC(C(=O)NCCO)C1CC1 | NC(=C(O)NCCO)C1CC1 | 108.9 | 108.3 |
| NC(C(=O)NCCO)C1CC1 | N=C(C1CC1)C(O)NCCO | 86.0 | 84.7 |
| NC(C(=O)NCCO)C1CC1 | NC(C(O)=NCCO)C1CC1 | 54.7 | 53.6 |
| NC(C(=O)NCCO)C1CC1 | NC(=C1CC1)C(O)NCCO | 151.1 | 147.5 |
| NC(C(=O)NCCO)[N+](=O)[O-] | NC(C(O)=NCCO)=[N+]([O-])O | 76.9 | 81.2 |
| NC(C(=O)NCCO)[N+](=O)[O-] | NC(C(O)=NCCO)[N+](=O)[O-] | 53.8 | 57.3 |
| NC(C(=O)NCCO)[N+](=O)[O-] | N=C(C(O)NCCO)[N+](=O)[O-] | 112.6 | 114.0 |
| NC(C(=O)NCCO)[N+](=O)[O-] | NC(=C(O)NCCO)[N+](=O)[O-] | 37.7 | 38.7 |
| NC(C(=O)NCCO)c1ccccc1 | NC(C(O)=NCCO)c1ccccc1 | 53.7 | 53.6 |
| NC(C(=O)NCCO)c1ccccc1 | NC(=C(O)NCCO)c1ccccc1 | 93.8 | 92.8 |
| NC(C(=O)NCCO)c1ccccc1 | N=C(c1ccccc1)C(O)NCCO | 81.7 | 83.7 |